Reaction energies (computed, gas phase, 298.15 K, ±0.6 kcal/mol)

reaction	type	reaction enthalpy (kcal/mol)	ΔG (kcal/mol)	log10 K
CC(C=O)CS + hydrogen ([H][H]) → CC(CO)CS	hydrogenation of the C=O bond	-17.0	-8.1	5.9
CC(=O)CC(C)(O)C#N + hydrogen cyanide (C#N) → CC(O)(C#N)CC(C)(O)C#N	addition of hydrogen cyanide to the carbonyl group	-7.0	4.9	-3.6
CCNC(=O)CC(=O)O + chlorine (ClCl) → O=C(O)CC(=O)NCCCl + hydrogen chloride (Cl)	chlorination of a saturated carbon	-28.9	-28.1	20.6
C=CC1CCCC(C)C1 + water (O) → CC1CCCC(CCO)C1	addition of water to the C=C bond	-7.9	3.3	-2.4